Conformers of C[S@](=O)[C@H]1O[C@@H]1C1CCC1 (calculated, gas phase, atoms numbered as in the SMILES, hydrogens last, ±0.004 eV)

conformer: shape | relative energy (eV)
1: C1-S2-C4-O5 58°; O5-C6-C7-C8 66° | 0.000
2: C1-S2-C4-O5 57°; O5-C6-C7-C8 -172° | 0.033
3: C1-S2-C4-O5 57°; O5-C6-C7-C8 72° | 0.048
4: C1-S2-C4-O5 57°; O5-C6-C7-C8 87° | 0.056
5: C1-S2-C4-O5 56°; O5-C6-C7-C8 -54° | 0.060